## Geometry and vibrations, computed (isolated molecules, Å, at the energy minimum)

### C[S@@](=O)C[C@@H](F)c1ccccc1, C9H11FOS

Harmonic vibrations (cm^-1): 26, 29, 77, 97, 171, 209, 235, 247, 291, 334, 373, 407, 416, 508, 526, 626, 626, 680, 706, 720, 776, 822, 858, 864, 936, 953, 977, 993, 1009, 1018, 1034, 1052, 1080, 1102, 1109, 1170, 1178, 1198, 1242, 1266, 1324, 1340, 1354, 1366, 1400, 1436, 1454, 1473, 1489, 1534, 1636, 1656, 3053, 3061, 3074, 3125, 3155, 3169, 3176, 3185, 3195, 3205, 3211
Zero-point energy: 4.960 eV
Entropy at 298.15 K (vibrations below 60 cm^-1 counted as 60): 452.0 J/(mol K)
Rotational constants (GHz): 2.035, 0.416, 0.371

23
C9H11FOS
H 3.366 -0.084 -2.336
H -1.779 0.685 4.439
C -1.085 0.536 3.617
H -1.243 1.051 0.340
C 2.291 -0.098 -2.225
C 1.720 0.225 -0.998
C 0.336 0.217 -0.852
H 0.330 -1.150 1.714
H -0.891 1.473 3.103
H -1.548 -0.111 -1.826
H -0.968 -1.529 0.569
C -0.307 0.506 0.476
O -2.984 0.139 1.830
C -0.471 -0.116 -1.938
H 1.930 -0.687 -4.258
H 2.344 0.499 -0.160
F 0.536 1.310 1.242
H -0.532 -0.697 -3.999
C 0.101 -0.445 -3.160
C -0.580 -0.771 1.249
S -1.889 -0.611 2.496
H -0.159 0.095 3.983
C 1.484 -0.437 -3.306

### C[S@@](=O)C[C@H](F)c1ccccc1, C9H11FOS

Harmonic vibrations (cm^-1): 25, 42, 69, 85, 160, 212, 222, 232, 284, 350, 366, 392, 407, 497, 533, 620, 626, 700, 703, 720, 775, 831, 863, 872, 936, 948, 973, 992, 1009, 1018, 1026, 1051, 1091, 1109, 1113, 1173, 1183, 1199, 1237, 1257, 1324, 1333, 1354, 1371, 1395, 1431, 1455, 1475, 1488, 1535, 1636, 1657, 3041, 3048, 3075, 3122, 3147, 3159, 3170, 3185, 3196, 3207, 3213
Zero-point energy: 4.954 eV
Entropy at 298.15 K (vibrations below 60 cm^-1 counted as 60): 456.1 J/(mol K)
Rotational constants (GHz): 1.934, 0.390, 0.367

23
C9H11FOS
H -1.462 -3.993 2.635
H 1.537 4.326 -0.935
C 1.520 0.959 -1.337
F 0.435 -1.535 -1.719
H 0.845 -1.446 0.804
C -0.301 -0.720 -0.868
H -1.339 -0.757 -1.202
C -0.201 -1.301 0.528
C -0.130 3.041 -0.509
H -1.620 1.528 -0.199
S -1.078 -2.884 0.596
H 2.153 0.149 -1.670
H 0.129 -3.189 2.638
O -2.499 -2.552 0.325
H -1.373 -2.226 2.864
H -0.776 3.847 -0.193
C -0.604 1.735 -0.510
C 1.170 3.310 -0.926
C 0.221 0.689 -0.920
H -0.693 -0.639 1.242
H 2.998 2.474 -1.675
C 1.991 2.268 -1.342
C -0.922 -3.087 2.373